**Enthalpies of isomers of C6H8FNO2, calculated (isolated molecules, 298.15 K, ±1.9 kJ/mol)**

isomer                     relative enthalpy (kJ/mol)
OCCc1cc(CF)no1             146.5
CC(=O)O[C@@H](C#N)CCF      0.0
CC(=O)C/C=N/C(=O)CF        53.8
C#CC[C@@H](NCF)C(=O)O      120.2
CC(=O)[C@@H]1CC(=O)N(F)C1  162.3